## Conformers of CC(=O)N1CCC(C(F)(F)F)CC1, computed (isolated molecules, atoms numbered as in the SMILES, hydrogens last, ±0.004 eV)

conformer,shape,ΔE (eV)
1,C1-C2-N4-C5 175°; C6-C7-C8-F9 -62°,0.000
2,C1-C2-N4-C5 174°; C6-C7-C8-F9 -57°,0.085
3,C1-C2-N4-C5 3°; C6-C7-C8-F9 -178°,0.178